**Calculated reaction energies (gas phase, 298.15 K, ±0.02 eV)**

reaction                                                                        heat of reaction (eV)  ΔG (eV)
CC#CCC(O)C#N + C (methane) ⇌ CC#CCCO + CC#N (acetonitrile)                      0.011                  -0.045
CC#CCC(O)C#N + ClCl (chlorine) ⇌ N#CC(O)CC#CCCl + Cl (hydrogen chloride)        -1.024                 -0.983
C=CC[SiH2]CC=O + ClCl (chlorine) ⇌ C=CC(Cl)[SiH2]CC=O + Cl (hydrogen chloride)  -1.131                 -1.120
C=CC[SiH2]CC=O + BrBr (bromine) ⇌ O=CC[SiH2]CC(Br)CBr                           -1.235                 -0.720
COCC1OC1C + C (methane) ⇌ CC1OC1C + COC (dimethyl ether)                        0.177                  0.128
COCC1OC1C + ClCl (chlorine) ⇌ COCC1OC1CCl + Cl (hydrogen chloride)              -1.168                 -1.152
C#CCSCOC(C)=O + O (water) ⇌ C#CCSCO + CC(=O)O (acetic acid)                     0.051                  -0.008
C#CCSCOC(C)=O + ClCl (chlorine) ⇌ C#CC(Cl)SCOC(C)=O + Cl (hydrogen chloride)    -1.080                 -1.025